Computed geometry (gas phase, Å, at the energy minimum)

40
C14H16N6O4
C -1.6595 -1.5723 1.1255
C -0.4951 0.4402 2.8873
H 1.6477 -1.2259 -1.9055
H 1.9740 -1.0614 2.4531
H -0.1024 0.3621 0.7806
C 1.6782 -0.2689 1.7696
C -1.8853 -0.1839 2.9928
C -2.1845 -2.8756 1.5826
N -0.8641 -2.0648 -2.3441
H -3.0343 -4.8541 2.2863
H 0.0690 0.2006 3.7922
C -2.6344 -3.9262 1.9591
C -1.2019 -2.3046 -1.1329
H -2.5930 0.5260 3.4100
O 2.2691 -0.6058 0.5188
C 2.0721 0.3044 -0.4738
H 2.0615 0.6875 2.1257
H 0.3238 2.2996 2.6501
N 2.1919 1.6178 -0.1284
O -2.3632 -0.4960 1.6807
C 1.7746 -0.1701 -1.7238
N -0.5921 1.8917 2.7940
C 2.0218 2.5319 -1.0534
O -1.2188 -0.7327 -2.6727
C 1.3906 2.8646 -3.5593
H 1.3495 3.9088 -3.8112
H -0.6632 -0.5516 -3.4399
N 1.1861 0.6424 -3.9940
C 0.1733 -0.2141 1.6710
N 1.0976 1.9086 -4.4514
H -1.1444 2.1400 1.9805
O -0.3075 -1.5507 1.5426
H -1.8741 -1.0882 3.6022
C 1.5697 0.8082 -2.7158
H 2.1228 3.5665 -0.7480
C 1.7041 2.1840 -2.3829
H -1.8628 -0.4689 -0.6152
H -0.9926 -3.2948 -0.7558
N -1.8306 -1.4226 -0.2882
H 0.8260 2.0483 -5.4086

Structure: C#C[C@@]1(N/C=N\O)OC[C@H](N)[C@@H](COc2cc3n[nH]cc3cn2)O1